Bond dissociation enthalpies (calculated, gas phase, 298.15 K, from a machine-learned potential, ±0.02 eV)

CSC=CCCl

bond  radicals formed     bond dissociation enthalpy (eV)
C-H   CSC=[C]CCl + [H]    4.763
C-H   CS[C]=CCCl + [H]    4.481
C-C   [CH]=CSC + [CH2]Cl  4.322
C-H   [CH2]SC=CCCl + [H]  4.094
C-S   C[S] + [CH]=CCCl    3.716
C-H   CSC=C[CH]Cl + [H]   3.512
C-S   [CH3] + [S]C=CCCl   2.935
C-Cl  [CH2]C=CSC + [Cl]   2.876

CC1CSC(B(O)O)S1

bond  radicals formed            bond dissociation enthalpy (eV)
B-O   CC1CSC([B]O)S1 + [OH]      6.484
O-H   CC1CSC(B([O])O)S1 + [H]    4.942
C-H   [CH2]C1CSC(B(O)O)S1 + [H]  4.368
C-H   CC1[CH]SC(B(O)O)S1 + [H]   3.998
C-B   CC1CS[CH]S1 + O[B]O        3.979
C-H   C[C]1CSC(B(O)O)S1 + [H]    3.948
C-C   [CH3] + OB(O)C1S[CH]CS1    3.547
C-H   CC1CS[C](B(O)O)S1 + [H]    3.399

C#Cn1nncc1Cl

bond  radicals formed        bond dissociation enthalpy (eV)
C-H   [C]#Cn1nncc1Cl + [H]   5.645
C-H   C#Cn1nn[c]c1Cl + [H]   5.248
C-N   [C]#C + ClC1=CN=N[N]1  4.899
C-Cl  C#Cn1[c]cnn1 + [Cl]    4.379